Calculated positions (Å), a relaxed molecule. Atoms in the order of the SMILES, hydrogens last

atom,x (Å),y (Å),z (Å)
C1,1.697,0.207,-4.893
C2,1.801,0.322,-3.441
C3,1.897,0.452,-2.245
C4,1.963,0.519,-0.783
C5,0.780,-0.162,-0.144
O6,0.464,-1.388,-0.660
C7,0.112,0.337,0.898
C8,-1.024,-0.329,1.582
C9,-0.927,-0.602,3.106
C10,-2.430,-0.270,3.216
C11,-2.301,0.496,1.882
H12,1.816,1.181,-5.363
H13,2.465,-0.458,-5.285
H14,0.725,-0.189,-5.178
H15,2.007,1.554,-0.449
H16,2.881,0.027,-0.452
H17,0.806,-1.426,-1.560
H18,0.440,1.296,1.283
H19,-1.289,-1.248,1.061
H20,-0.583,-1.584,3.424
H21,-0.321,0.165,3.590
H22,-3.040,-1.165,3.098
H23,-2.770,0.280,4.091
H24,-2.045,1.542,2.055
H25,-3.120,0.442,1.167

Bonds of each atom but hydrogen, with their lengths:
C1: C2 1.460, H12 1.088, H13 1.089, H14 1.088
C2: C1 1.460, C3 1.207
C3: C2 1.207, C4 1.465
C4: C3 1.465, C5 1.507, H15 1.088, H16 1.093
C5: C4 1.507, O6 1.367, C7 1.335
O6: C5 1.367, H17 0.964
C7: C5 1.335, C8 1.484, H18 1.084
C8: C7 1.484, C9 1.551, C11 1.550, H19 1.089
C9: C8 1.551, C10 1.543, H20 1.088, H21 1.091
C10: C9 1.543, C11 1.544, H22 1.090, H23 1.088
C11: C8 1.550, C10 1.544, H24 1.091, H25 1.089

Double bond: C5=C7
Triple bond: C2#C3

C5=C7 Z: O6 and C8 on the same side

SMILES: CC#CC/C(O)=C/C1CCC1